Distorted molecules, computed positions (Å) and forces (kJ/mol/Å, ±0.9). Atoms in the order of the SMILES, hydrogens last

[N-]=[N+]=CCCCc1ccccc1:

Energy above the relaxed shape: 351.1 kJ/mol

Positions:
N1 -2.768 1.974 1.071
N2 -2.727 0.860 1.082
C3 -2.709 -0.435 1.086
C4 -1.681 -1.136 0.123
C5 -0.591 -1.761 0.677
C6 0.373 -0.780 1.343
C7 0.885 0.141 0.182
C8 0.422 1.417 0.085
C9 1.082 2.199 -0.861
C10 1.979 1.744 -1.844
C11 2.308 0.417 -1.769
C12 1.872 -0.433 -0.765
H13 -3.188 -1.077 1.946
H14 -2.325 -2.088 -0.465
H15 -1.458 -0.510 -0.699
H16 0.033 -2.505 -0.225
H17 -0.782 -2.519 1.487
H18 0.033 -0.284 2.104
H19 1.256 -1.506 1.674
H20 -0.108 1.846 0.942
H21 0.773 3.338 -0.854
H22 2.237 2.482 -2.499
H23 3.000 0.029 -2.591
H24 2.211 -1.352 -0.896

Forces:
N1 -12.3 304.0 -17.8
N2 -23.5 -321.1 66.6
C3 77.2 -238.2 46.0
C4 -754.7 -148.1 -263.5
C5 528.0 -437.2 163.9
C6 497.5 -414.3 -583.5
C7 160.7 -365.8 89.2
C8 171.3 51.3 31.7
C9 -126.0 345.2 -63.8
C10 -258.2 -17.6 328.3
C11 184.4 -107.0 -200.6
C12 -304.7 582.0 59.4
H13 85.4 188.5 -173.3
H14 125.3 256.8 145.4
H15 32.5 88.8 -62.9
H16 -160.8 235.0 248.8
H17 -49.8 47.0 -88.4
H18 -212.1 265.0 406.9
H19 -144.5 185.4 -33.2
H20 -20.4 -5.7 -71.7
H21 78.2 -221.5 -21.5
H22 123.4 112.3 -193.4
H23 -88.5 26.1 131.1
H24 92.0 -410.8 56.4

CO[C@@H]1C(=O)N[C@H]1c1ccc(C#N)cc1:

Energy above the relaxed shape: 809.1 kJ/mol

Positions:
C1 -1.336 -3.126 -1.943
O2 -0.428 -1.903 -1.917
C3 -1.124 -0.969 -1.033
C4 -2.270 -0.274 -1.327
O5 -3.415 -0.474 -1.483
N6 -1.797 0.909 -1.284
C7 -0.254 0.489 -1.068
C8 0.536 0.804 0.224
C9 -0.197 1.210 1.175
C10 0.898 1.731 2.333
C11 2.040 1.482 2.312
C12 2.796 1.903 3.336
N13 3.613 2.131 4.346
C14 2.682 1.086 1.116
C15 1.919 0.586 0.065
H16 -0.851 -3.746 -2.788
H17 -2.350 -2.835 -2.062
H18 -1.297 -3.630 -1.026
H19 -1.027 -1.494 0.000
H20 -1.932 1.858 -1.461
H21 0.102 0.637 -1.944
H22 -1.271 1.261 1.169
H23 0.279 1.902 3.390
H24 3.687 0.979 0.929
H25 2.402 0.356 -0.782

Forces:
C1 297.5 72.7 -240.1
O2 -327.6 -61.4 57.5
C3 889.5 -362.7 216.4
C4 -380.8 136.7 -101.7
O5 -415.5 -262.5 -80.0
N6 690.8 391.6 176.1
C7 -615.5 -328.8 539.7
C8 -89.1 -245.8 -796.7
C9 277.8 326.3 679.1
C10 -2222.0 76.5 222.9
C11 1297.7 -214.3 -325.0
C12 949.7 243.9 1153.6
N13 -642.9 -160.4 -790.1
C14 -161.1 -235.3 -258.3
C15 -12.1 308.9 520.7
H16 -128.9 82.3 134.4
H17 -76.6 30.0 -80.2
H18 53.6 -75.1 138.6
H19 -68.8 125.6 -127.7
H20 -159.6 111.8 -41.9
H21 318.5 63.8 -524.2
H22 1.3 38.6 33.8
H23 193.0 24.1 -270.6
H24 226.9 22.3 58.4
H25 104.2 -108.9 -294.8

O=[N+]([O-])CC(O)=S:

Energy above the relaxed shape: 47.1 kJ/mol

Positions:
O1 -0.033 -2.154 -0.038
N2 -0.273 -1.250 0.749
O3 -0.889 -1.339 1.766
C4 0.596 0.106 0.528
C5 0.128 0.756 -0.693
O6 -1.209 0.671 -0.860
S7 1.183 1.510 -1.728
H8 1.570 -0.157 0.585
H9 0.253 0.689 1.381
H10 -1.471 1.060 -1.653

Forces:
O1 -37.8 34.8 -18.6
N2 274.6 46.7 -85.6
O3 -107.8 14.2 94.4
C4 -481.7 -58.8 119.1
C5 42.9 77.1 -220.1
O6 141.0 -112.0 257.8
S7 -98.8 -48.7 73.3
H8 281.3 -75.7 -14.4
H9 26.9 7.8 7.4
H10 -40.8 114.7 -213.2

OCc1cccnc1Cc1ccccc1:

Energy above the relaxed shape: 94.2 kJ/mol

Positions:
O1 -0.389 -1.946 -1.123
C2 0.363 -2.053 0.076
C3 -0.263 -1.298 1.220
C4 -1.308 -1.878 1.929
C5 -1.925 -1.171 2.949
C6 -1.463 0.107 3.227
N7 -0.460 0.688 2.563
C8 0.132 -0.001 1.579
C9 1.199 0.540 0.739
C10 0.884 1.025 -0.591
C11 1.779 0.748 -1.621
C12 1.447 1.012 -2.946
C13 0.207 1.559 -3.257
C14 -0.694 1.843 -2.234
C15 -0.359 1.577 -0.912
H16 -0.353 -1.028 -1.410
H17 1.394 -1.734 -0.085
H18 0.379 -3.116 0.312
H19 -1.634 -2.878 1.672
H20 -2.740 -1.594 3.517
H21 -1.912 0.699 4.013
H22 1.413 1.654 1.390
H23 2.159 0.146 0.876
H24 2.742 0.312 -1.385
H25 2.151 0.783 -3.734
H26 -0.057 1.759 -4.285
H27 -1.661 2.267 -2.467
H28 -1.064 1.792 -0.120

Forces:
O1 -0.1 1.9 0.2
C2 -2.3 -6.5 -0.5
C3 -48.5 -26.5 37.3
C4 -1.6 -12.6 -3.1
C5 0.9 -0.3 -0.4
C6 9.1 -1.4 -7.7
N7 37.3 25.1 -26.5
C8 -92.6 -174.6 -23.4
C9 62.4 631.8 372.7
C10 -32.2 -83.1 -150.1
C11 0.9 14.1 -32.7
C12 8.6 12.0 -0.7
C13 -2.5 -0.7 -0.6
C14 8.6 7.8 1.2
C15 -5.9 6.5 5.9
H16 -1.1 0.2 -1.6
H17 -1.4 -4.0 -1.0
H18 -0.5 0.0 0.9
H19 -3.5 -2.0 1.6
H20 0.1 0.7 -0.2
H21 1.3 0.9 0.2
H22 -40.3 -256.2 -151.6
H23 110.0 -120.4 -20.7
H24 -3.1 -6.4 -0.2
H25 -0.7 0.5 0.8
H26 -1.0 -1.7 -0.8
H27 0.1 0.2 0.8
H28 -2.1 -5.1 0.1